Proton affinities, computed (gas phase, 298.15 K, ±0.7 kcal/mol)

**C#CC1(NC(=O)Cn2nc(O)c(Sc3ccccc3)n2)COSC1**

ion formed: atom, proton affinity (kcal/mol)
C#CC1(NC(=O)Cn2nc(Sc3ccccc3)c(O)[nH+]2)COSC1: N, 217.4
C#CC1(NC(=O)Cn2nc(O)c(Sc3ccccc3)[nH+]2)COSC1: N, 215.4
C#CC1(NC(=[OH+])Cn2nc(O)c(Sc3ccccc3)n2)COSC1: O, 214.2
C#CC1(NC(=O)Cn2nc(O)c(Sc3ccccc3)n2)CO[SH+]C1: S, 201.8
C#CC1(NC(=O)Cn2nc(O)c([SH+]c3ccccc3)n2)COSC1: S, 199.1
C#CC1(NC(=O)Cn2nc([OH2+])c(Sc3ccccc3)n2)COSC1: O, 179.0

**C#CC1(NC(=O)NC2(OCC)CCCCC2)CNNC1**

C#CC1(NC(=O)NC2(OCC)CCCCC2)CN[NH2+]C1: N, 236.7
C#CC1(NC(=[OH+])NC2(OCC)CCCCC2)CNNC1: O, 229.8